Enthalpies of isomers of C4H9NO2, calculated (gas phase, 298.15 K, ±0.7 kJ/mol)

isomer: ΔH relative to the lowest isomer listed (kJ/mol)
COCC/N=C\O: 0.1
COCC/N=C/O: 0.0